**Proton affinities (computed, isolated molecules, 298.15 K, ±1.8 kJ/mol)**

O=S(=O)(O)CCO:

ion formed	atom	proton affinity (kJ/mol)
O=S(O)(=[OH+])CCO	O	795.2
O=S(=O)(O)CC[OH2+]	O	791.9

O=S(=O)(O)CCc1ccccc1:

ion formed	atom	proton affinity (kJ/mol)
O=S(O)(=[OH+])CCc1ccccc1	O	801.7
O=S(=O)([OH2+])CCc1ccccc1	O	745.3

O=S(=O)(O)CCl:

ion formed	atom	proton affinity (kJ/mol)
O=S(O)(=[OH+])CCl	O	733.6
O=S(=O)([OH2+])CCl	O	673.3

O=S(=O)(O)CF:

ion formed	atom	proton affinity (kJ/mol)
O=S(O)(=[OH+])CF	O	721.7
O=S(=O)([OH2+])CF	O	666.2

O=S(=O)(O)CO:

ion formed	atom	proton affinity (kJ/mol)
O=S(O)(=[OH+])CO	O	748.0
O=S(=O)(O)C[OH2+]	O	709.0
O=S(=O)([OH2+])CO	O	696.5

O=S(=O)(O)COC(F)(F)F:

ion formed	atom	proton affinity (kJ/mol)
O=S(O)(=[OH+])COC(F)(F)F	O	726.9
O=S(=O)([OH2+])COC(F)(F)F	O	673.1